**Reaction enthalpies from bond strengths, computed (gas phase, 298.15 K, bond dissociation enthalpies in kJ/mol, machine-learned potential, ±3 kJ/mol)**

ClC1CC(Cc2ccccc2)CO1 + C -> CCc1ccccc1 + ClC1CCCO1
Broken: C-C in ClC1CC(Cc2ccccc2)CO1 319, C-H in C 438
Formed: C-C in CCc1ccccc1 324, C-H in ClC1CCCO1 412
ΔH = 757 - 736 = 21 kJ/mol

FC(F)(F)C1CC(C2CC2)CO1 + CCl -> CC1CC1 + FC(F)(F)C1CC(Cl)CO1
Broken: C-C in FC(F)(F)C1CC(C2CC2)CO1 408, C-Cl in CCl 350
Formed: C-C in CC1CC1 412, C-Cl in FC(F)(F)C1CC(Cl)CO1 347
ΔH = 758 - 759 = -1 kJ/mol

FC(F)(F)C1CC(Cc2ccccc2)CO1 + OO -> OCc1ccccc1 + OC1COC(C(F)(F)F)C1
Broken: C-C in FC(F)(F)C1CC(Cc2ccccc2)CO1 321, O-O in OO 210
Formed: C-O in OCc1ccccc1 340, C-O in OC1COC(C(F)(F)F)C1 396
ΔH = 531 - 736 = -205 kJ/mol

FC(F)(F)C1CC(c2ccccc2)CO1 + Br -> Brc1ccccc1 + FC(F)(F)C1CCCO1
Broken: C-C in FC(F)(F)C1CC(c2ccccc2)CO1 424, Br-H in Br 365
Formed: C-Br in Brc1ccccc1 343, C-H in FC(F)(F)C1CCCO1 414
ΔH = 789 - 757 = 32 kJ/mol